Enthalpies of isomers, calculated (gas phase, 298.15 K)

C12H18N2O (±0.2 kcal/mol)

isomer	ΔH relative to the lowest isomer listed (kcal/mol)
C[C@H](c1ccccn1)[C@H]1CCNCOC1	0.0
C[C@H](c1ccccn1)[C@@H]1CCNCOC1	0.5

C6H11F3N2O (±0.2 kcal/mol)

isomer	ΔH relative to the lowest isomer listed (kcal/mol)
C[C@H]1CCN[C@H](OC(F)(F)F)N1	0.0
C[C@H]1CCN[C@@H](OC(F)(F)F)N1	4.2

C16H15ClO (±0.3 kcal/mol)

isomer	ΔH relative to the lowest isomer listed (kcal/mol)
O/C(=C\Cc1ccccc1)Cc1ccc(Cl)cc1	0.0
O/C(=C/Cc1ccccc1)Cc1ccc(Cl)cc1	1.1

C10H18N4S (±0.7 kcal/mol)

isomer	ΔH relative to the lowest isomer listed (kcal/mol)
CCN(C)c1ncnc(N(C)C)c1SC	0.0
NN[C@H]1CCCCC[C@H]1Sc1c[nH]cn1	11.2
c1n[nH]nc1NC[C@H]1CCCCCCS1	13.0
c1nnn(CCC[C@H]2CCCCCS2)n1	15.4

C10H10ClN5O (±0.3 kcal/mol)

isomer	ΔH relative to the lowest isomer listed (kcal/mol)
CN(c1cc[nH]n1)c1ncc(/C=N/O)cc1Cl	0.0
CN(c1cc[nH]n1)c1ncc(/C=N\O)cc1Cl	1.6

C10H12O (±0.5 kcal/mol)

isomer	ΔH relative to the lowest isomer listed (kcal/mol)
C=Cc1cc(CC)ccc1O	0.0
C=Cc1ccc(CCO)cc1	4.1
C=C[C@H]1CC[C@@H]1c1ccco1	35.3
C=C/C=C(/C(=C)C)C(=O)C=C	39.8
CC(C)[C@H]1C=C1c1ccco1	56.7
C#CC(=C)CO/C=C/CC=C	81.7

C16H24F3N2P (±0.3 kcal/mol)

isomer	ΔH relative to the lowest isomer listed (kcal/mol)
CP(C)C(F)(F)[C@H]1C[C@H](CCCc2ccc(F)cc2)NCN1	0.0
CP(C)C(F)(F)[C@H]1C[C@@H](CCCc2ccc(F)cc2)NCN1	3.2

C12H13N7O2S2 (±0.3 kcal/mol)

isomer	ΔH relative to the lowest isomer listed (kcal/mol)
CN(/C=N/c1cnc2cnccc2n1)N[C@H]1CSS[C@@H]1[N+](=O)[O-]	0.0
CN(/C=N/c1cnc2cnccc2n1)N[C@H]1CSS[C@H]1[N+](=O)[O-]	0.3
CN(/C=N\c1cnc2cnccc2n1)N[C@H]1CSS[C@@H]1[N+](=O)[O-]	5.5
CN(/C=N\c1cnc2cnccc2n1)N[C@H]1CSS[C@H]1[N+](=O)[O-]	9.0